Proton affinities, computed (isolated molecules, 298.15 K, from a machine-learned potential, ±1.9 kJ/mol):

C=CC1CC1C#N:

ion formed: atom; proton affinity (kJ/mol)
- C=CC1CC1C#[NH+]: N; 818.6

C=CC1CC1C(=O)O:

- C=CC1CC1C(O)=[OH+]: O; 841.8